Computed bond dissociation enthalpies (gas phase, 298.15 K, from a machine-learned potential, ±2 kJ/mol)

C=Cc1ncccc1S:

bond: radicals formed, bond dissociation enthalpy (kJ/mol)
S-H: C=Cc1ncccc1[S] + [H], 333.1
C-S: C=Cc1[c]cccn1 + [SH], 360.5
C-H: C=[C]c1ncccc1S + [H], 431.7
C-H: C=Cc1n[c]ccc1S + [H], 448.0
C-H: [CH]=Cc1ncccc1S + [H], 457.5
C-C: [CH]=C + Sc1[c]nccc1, 464.2
C-H: C=Cc1ncc[c]c1S + [H], 471.9
C-H: C=Cc1nc[c]cc1S + [H], 474.6

C=Cc1ncccc1SC:

C-S: C=Cc1ncccc1[S] + [CH3], 278.9
C-S: C=Cc1[c]cccn1 + C[S], 355.5
C-H: [CH2]Sc1cccnc1C=C + [H], 396.3
C-H: C=[C]c1ncccc1SC + [H], 440.2
C-H: C=Cc1n[c]ccc1SC + [H], 447.1
C-C: [CH]=C + CSc1[c]nccc1, 461.6
C-H: [CH]=Cc1ncccc1SC + [H], 469.6
C-H: C=Cc1ncc[c]c1SC + [H], 471.7
C-H: C=Cc1nc[c]cc1SC + [H], 473.9

CC(=O)Nc1cccnc1-c1ccccc1:

C-N: C[C]=O + [NH]c1cccnc1-c1ccccc1, 348.7
C-C: [CH3] + O=[C]Nc1cccnc1-c1ccccc1, 370.2
N-H: CC(=O)[N]c1cccnc1-c1ccccc1 + [H], 407.0
C-H: [CH2]C(=O)Nc1cccnc1-c1ccccc1 + [H], 409.4
C-N: CC([NH])=O + [c]1cccnc1-c1ccccc1, 450.9
C-H: CC(=O)Nc1cc[c]nc1-c1ccccc1 + [H], 452.1
C-H: CC(=O)Nc1cccnc1-c1[c]cccc1 + [H], 462.1
C-C: CC(=O)Nc1[c]nccc1 + [c]1ccccc1, 467.9
C-H: CC(=O)Nc1[c]ccnc1-c1ccccc1 + [H], 471.1
C-H: CC(=O)Nc1cccnc1-c1c[c]ccc1 + [H], 471.5
C-H: CC(=O)Nc1cccnc1-c1cc[c]cc1 + [H], 472.5
C-H: CC(=O)Nc1c[c]cnc1-c1ccccc1 + [H], 473.5

CC(=O)Nc1cccnc1C:

C-N: C[C]=O + Cc1ncccc1[NH], 345.5
C-C: [CH3] + Cc1ncccc1N[C]=O, 368.9
C-H: [CH2]c1ncccc1NC(C)=O + [H], 381.6
N-H: CC(=O)[N]c1cccnc1C + [H], 401.4
C-H: [CH2]C(=O)Nc1cccnc1C + [H], 409.6
C-C: CC(=O)Nc1[c]nccc1 + [CH3], 411.4
C-H: CC(=O)Nc1cc[c]nc1C + [H], 452.8
C-N: CC([NH])=O + Cc1[c]cccn1, 458.5
C-H: CC(=O)Nc1[c]ccnc1C + [H], 471.5
C-H: CC(=O)Nc1c[c]cnc1C + [H], 473.8

CC(=O)Nc1cccnc1C(=O)O:

C-C: [CH3] + O=[C]Nc1cccnc1C(=O)O, 376.5
C-N: C[C]=O + [NH]c1cccnc1C(=O)O, 376.6
C-H: [CH2]C(=O)Nc1cccnc1C(=O)O + [H], 409.4
C-C: CC(=O)Nc1[c]nccc1 + O=[C]O, 445.5
C-H: CC(=O)Nc1cc[c]nc1C(=O)O + [H], 460.0
N-H: CC(=O)[N]c1cccnc1C(=O)O + [H], 463.1
C-H: CC(=O)Nc1[c]ccnc1C(=O)O + [H], 472.3
C-H: CC(=O)Nc1c[c]cnc1C(=O)O + [H], 475.8
C-O: CC(=O)Nc1cccnc1[C]=O + [OH], 482.2
O-H: CC(=O)Nc1cccnc1C([O])=O + [H], 483.4
C-N: CC([NH])=O + O=C(O)c1[c]cccn1, 493.7

CC(=O)Nc1cccnc1C1CC1:

C-N: C[C]=O + [NH]c1cccnc1C1CC1, 340.0
C-C: [CH3] + O=[C]Nc1cccnc1C1CC1, 369.5
N-H: CC(=O)[N]c1cccnc1C1CC1 + [H], 395.2
C-H: CC(=O)Nc1cccnc1[C]1CC1 + [H], 410.2
C-H: [CH2]C(=O)Nc1cccnc1C1CC1 + [H], 418.2
C-C: CC(=O)Nc1[c]nccc1 + [CH]1CC1, 451.6
C-H: CC(=O)Nc1cc[c]nc1C1CC1 + [H], 452.3
C-N: CC([NH])=O + [c]1cccnc1C1CC1, 453.7
C-H: CC(=O)Nc1cccnc1C1[CH]C1 + [H], 454.2
C-H: CC(=O)Nc1[c]ccnc1C1CC1 + [H], 472.2
C-H: CC(=O)Nc1c[c]cnc1C1CC1 + [H], 473.8

CC(=O)Nc1cccnc1C=O:

C-N: C[C]=O + [NH]c1cccnc1C=O, 370.8
C-C: [CH3] + O=[C]Nc1cccnc1C=O, 375.0
C-H: CC(=O)Nc1cccnc1[C]=O + [H], 398.0
C-C: CC(=O)Nc1[c]nccc1 + [CH]=O, 406.5
C-H: [CH2]C(=O)Nc1cccnc1C=O + [H], 409.2
N-H: CC(=O)[N]c1cccnc1C=O + [H], 451.5
C-H: CC(=O)Nc1cc[c]nc1C=O + [H], 454.7
C-H: CC(=O)Nc1[c]ccnc1C=O + [H], 471.6
C-H: CC(=O)Nc1c[c]cnc1C=O + [H], 473.2
C-N: CC([NH])=O + O=Cc1[c]cccn1, 488.1

CC(=O)Nc1cccnc1Cc1ccccc1:

C-N: C[C]=O + [NH]c1cccnc1Cc1ccccc1, 355.2
C-H: CC(=O)Nc1cccnc1[CH]c1ccccc1 + [H], 356.1
C-C: CC(=O)Nc1[c]nccc1 + [CH2]c1ccccc1, 366.6
C-C: [CH3] + O=[C]Nc1cccnc1Cc1ccccc1, 371.3
C-C: [CH2]c1ncccc1NC(C)=O + [c]1ccccc1, 393.2
N-H: CC(=O)[N]c1cccnc1Cc1ccccc1 + [H], 406.7
C-H: [CH2]C(=O)Nc1cccnc1Cc1ccccc1 + [H], 409.6
C-H: CC(=O)Nc1cc[c]nc1Cc1ccccc1 + [H], 452.5
C-N: CC([NH])=O + [c]1cccnc1Cc1ccccc1, 467.0
C-H: CC(=O)Nc1cccnc1Cc1[c]cccc1 + [H], 470.3
C-H: CC(=O)Nc1cccnc1Cc1c[c]ccc1 + [H], 471.2
C-H: CC(=O)Nc1[c]ccnc1Cc1ccccc1 + [H], 471.7
C-H: CC(=O)Nc1cccnc1Cc1cc[c]cc1 + [H], 473.0
C-H: CC(=O)Nc1c[c]cnc1Cc1ccccc1 + [H], 473.5